House of single atoms of Al and O, Al8O8, calculated

Start (Å):
O -3.61 -0.06 -0.03
Al -1.91 0.05 -0.02
O -0.12 0.05 -0.04
Al 1.53 0.00 -0.03
O 3.20 -0.03 -0.00
Al 3.63 1.26 -0.08
O 3.65 2.97 -0.07
Al 3.76 4.67 -0.01
O 2.61 5.96 -0.06
Al 1.47 7.21 -0.04
O 0.15 8.27 -0.01
Al -0.98 7.45 -0.04
O -2.18 6.25 0.02
Al -3.49 5.09 -0.04
O -3.72 3.41 0.00
Al -3.68 1.72 -0.03

Relaxed: Al8O8
Energy released: 298 kcal/mol, ±2%

Relaxed positions (Å):
O -2.23 2.90 -0.24
Al -0.99 2.15 0.87
O -0.06 0.74 0.52
Al 1.41 0.93 -0.22
O 1.78 2.45 -1.06
Al 3.47 1.97 -0.89
O 4.67 3.13 -0.99
Al 4.21 4.78 -0.68
O 2.57 4.96 -0.39
Al 1.07 4.14 -0.62
O 0.01 3.60 0.75
Al -1.32 4.48 -0.50
O -2.45 5.67 -0.03
Al -4.02 5.57 0.62
O -4.47 4.03 1.21
Al -3.35 2.75 1.17

* * *

Ladder of single atoms of O, O17

Start (Å):
O -0.03 -0.11 -0.00
O 0.06 1.19 -0.06
O -0.03 2.61 0.02
O 0.12 3.80 0.10
O -0.01 5.08 -0.14
O -0.07 6.35 -0.02
O 0.13 7.51 -0.11
O 2.58 0.02 0.02
O 2.58 1.29 -0.08
O 2.54 2.52 0.10
O 2.59 3.76 -0.06
O 2.66 5.04 -0.10
O 2.72 6.31 -0.04
O 2.77 7.55 0.00
O 1.34 1.49 -0.01
O 1.31 3.99 -0.04
O 1.34 6.54 -0.17

Relaxed: 3 O3 and 4 O2
Energy released: 6239 kJ/mol, ±2%

Heated to 2200 K, 1.5 ps at each temperature: 2 O3, 5 O2 and O